# Calculated geometry and vibrations of CN(C)CCc1cccc(O)c1, C10H15NO (isolated molecules, Å, at the energy minimum)

Harmonic vibrations (cm^-1): 21, 39, 75, 115, 216, 232, 250, 263, 274, 296, 339, 390, 418, 444, 455, 471, 534, 580, 631, 707, 762, 787, 796, 870, 889, 897, 964, 980, 1016, 1042, 1053, 1068, 1089, 1110, 1124, 1164, 1176, 1180, 1206, 1216, 1257, 1303, 1312, 1326, 1341, 1345, 1354, 1411, 1442, 1470, 1491, 1494, 1504, 1508, 1511, 1513, 1518, 1530, 1642, 1669, 2912, 2932, 2939, 3053, 3062, 3076, 3087, 3106, 3124, 3135, 3170, 3180, 3186, 3200, 3847
Zero-point energy: 147.4 kcal/mol
Entropy at 298.15 K (vibrations below 60 cm^-1 counted as 60): 454.0 J/(mol K)
Rotational constants (GHz): 2.035, 0.405, 0.369

27
CN(C)CCc1cccc(O)c1
H -0.5326 1.9021 -0.0071
C -3.2055 -2.0883 -0.0203
H 1.9575 2.1371 -1.5088
H 1.4588 -0.4086 0.0662
C 2.6889 1.7803 -0.7881
C 3.0851 1.2128 1.4816
H 0.1066 1.0636 -1.4162
H 3.4673 2.5360 -0.6988
C -0.1706 0.9395 -0.3695
C -1.2506 -1.1974 -1.1190
H 2.6271 1.0866 2.4610
C 1.0485 0.5395 0.4571
H -0.5001 -1.2974 -1.8920
N 2.0697 1.5738 0.5088
C -2.2397 -0.0029 0.7177
H -3.9606 -2.8589 0.0702
H -2.8840 -3.8322 -1.6876
H 3.8278 2.0061 1.5474
H 0.7214 0.3447 1.4802
H -3.9737 -0.9111 1.5929
O -2.1586 -3.2320 -1.8709
C -2.2211 -2.1852 -0.9968
H -2.2504 0.8490 1.3844
C -1.2524 -0.0991 -0.2644
C -3.2074 -0.9917 0.8348
H 3.6027 0.2765 1.2182
H 3.1457 0.8573 -1.1809